# Computed heats of reaction (isolated molecules, 298.15 K, ±3 kJ/mol)

| reaction | type | heat of reaction (kJ/mol) |
| --- | --- | --- |
| C=CCOC(=O)NCOC + ClCl (chlorine) ⇌ C=CCOC(=O)NCOCCl + Cl (hydrogen chloride) | chlorination of a saturated carbon | -131 |
| C=CCOC(=O)NCOC + Cl (hydrogen chloride) ⇌ COCNC(=O)OCC(C)Cl | addition of hydrogen chloride to the C=C bond | -73 |
| C=CCOC(=O)NCOC + Br (hydrogen bromide) ⇌ COCNC(=O)OCC(C)Br | addition of hydrogen bromide to the C=C bond | -78 |
| C=CCOC(=O)NCOC + O (water) ⇌ C=CCOC(=O)O + COCN | hydrolysis of the C(=O)-N bond | 31 |
| C=CCOC(=O)NCOC + C (methane) ⇌ C=C (ethylene) + CCOC(=O)NCOC | exchange of groups with methane | 15 |
| C=CCOC(=O)NCOC + O (water) ⇌ COCNC(=O)OCC(C)O | addition of water to the C=C bond | -62 |
| C=CCOC(=O)NCOC + [H][H] (hydrogen) ⇌ CCCOC(=O)NCOC | hydrogenation of the C=C bond | -132 |
| C=CCOC(=O)NCOC + O (water) ⇌ COCNC(=O)OCCCO | addition of water to the C=C bond | -56 |
| C=CCOC(=O)NCS + BrBr (bromine) ⇌ O=C(NCS)OCC(Br)CBr | addition of bromine to the C=C bond | -122 |
| C=CCOC(=O)NCS + ClCl (chlorine) ⇌ C=CCOC(=O)NC(S)Cl + Cl (hydrogen chloride) | chlorination of a saturated carbon | -112 |
| C=CCOC(=O)NCS + C (methane) ⇌ C=C (ethylene) + CCOC(=O)NCS | exchange of groups with methane | 13 |
| C=CCOC(=O)NCS + C (methane) ⇌ C=CC (propene) + COC(=O)NCS | exchange of groups with methane | 15 |
| C=CCOC(=O)NCS + ClCl (chlorine) ⇌ C=CC(Cl)OC(=O)NCS + Cl (hydrogen chloride) | chlorination of a saturated carbon | -126 |
| C=CCOC(=O)NCS + Br (hydrogen bromide) ⇌ CC(Br)COC(=O)NCS | addition of hydrogen bromide to the C=C bond | -85 |
| C=CCOC(=O)NCS + Br (hydrogen bromide) ⇌ O=C(NCS)OCCCBr | addition of hydrogen bromide to the C=C bond | -79 |
| C=CCOC(=O)NCS + [H][H] (hydrogen) ⇌ CCCOC(=O)NCS | hydrogenation of the C=C bond | -133 |
| C=CCOC(=O)NCSC + ClCl (chlorine) ⇌ C=CCOC(=O)NC(Cl)SC + Cl (hydrogen chloride) | chlorination of a saturated carbon | -117 |
| C=CCOC(=O)NCSC + O (water) ⇌ C=CCOC(=O)O + CSCN | hydrolysis of the C(=O)-N bond | 34 |
| C=CCOC(=O)NCSC + OO (hydrogen peroxide) ⇌ C=CCOC(=O)NCS(C)=O + O (water) | oxidation of the sulfur atom with hydrogen peroxide | -215 |
| C=CCOC(=O)NCSC + Cl (hydrogen chloride) ⇌ CSCNC(=O)OCC(C)Cl | addition of hydrogen chloride to the C=C bond | -74 |
| C=CCOC(=O)NCSC + O (water) ⇌ CSCNC(=O)OCC(C)O | addition of water to the C=C bond | -64 |
| C=CCOC(=O)NCSC + Br (hydrogen bromide) ⇌ CSCNC(=O)OCC(C)Br | addition of hydrogen bromide to the C=C bond | -86 |
| C=CCOC(=O)NCSC + ClCl (chlorine) ⇌ C=CC(Cl)OC(=O)NCSC + Cl (hydrogen chloride) | chlorination of a saturated carbon | -129 |
| C=CCOC(=O)NCSC + O (water) ⇌ C=CCO (allyl alcohol) + CSCNC(=O)O | hydrolysis of the C(=O)-O bond | 13 |